**Computed bond lengths and angles (isolated molecules, atoms numbered as in the SMILES, hydrogens last)**

**Cc1nnoc1C(=O)c1cccc2[nH]nnc12**

| bond | length (Å) |
| --- | --- |
| C1-C2 | 1.482 |
| C2:N3 | 1.380 |
| N3:N4 | 1.258 |
| N4:O5 | 1.412 |
| O5:C6 | 1.340 |
| C6-C7 | 1.476 |
| C7=O8 | 1.215 |
| C7-C9 | 1.487 |
| C9:C10 | 1.383 |
| C10:C11 | 1.409 |
| C11:C12 | 1.381 |
| C12:C13 | 1.399 |
| C13:N14 | 1.358 |
| N14:N15 | 1.351 |
| N15:N16 | 1.289 |
| N16:C17 | 1.377 |
| C6:C2 | 1.359 |
| C17:C9 | 1.406 |
| C17:C13 | 1.397 |

| angle | value (degrees) |
| --- | --- |
| C1-C2-N3 | 122.5 |
| C1-C2-C6 | 131.8 |
| N3-C2-C6 | 105.7 |
| C2-N3-N4 | 110.8 |
| N3-N4-O5 | 108.5 |
| N4-O5-C6 | 106.0 |
| O5-C6-C7 | 119.6 |
| O5-C6-C2 | 109.0 |
| C7-C6-C2 | 131.4 |
| C6-C7-O8 | 119.8 |
| C6-C7-C9 | 118.4 |
| O8-C7-C9 | 121.8 |
| C7-C9-C10 | 119.6 |
| C7-C9-C17 | 123.2 |

**Cc1nnoc1[C@@H](N/C=N/OP(C)C)NC(=O)CC(C)C**

| bond | length (Å) |
| --- | --- |
| C1-C2 | 1.484 |
| C2:N3 | 1.381 |
| N3:N4 | 1.254 |
| N4:O5 | 1.429 |
| O5:C6 | 1.337 |
| C6-C7 | 1.492 |
| C7-N8 | 1.457 |
| N8-C9 | 1.378 |
| C9=N10 | 1.278 |
| N10-O11 | 1.429 |
| O11-P12 | 1.657 |
| P12-C13 | 1.827 |
| P12-C14 | 1.828 |
| C7-N15 | 1.444 |
| N15-C16 | 1.364 |
| C16=O17 | 1.220 |
| C16-C18 | 1.509 |
| C18-C19 | 1.529 |
| C19-C20 | 1.522 |
| C19-C21 | 1.523 |
| C6:C2 | 1.354 |

| angle | value (degrees) |
| --- | --- |
| C1-C2-N3 | 122.2 |
| C1-C2-C6 | 131.9 |
| N3-C2-C6 | 105.9 |
| C2-N3-N4 | 111.1 |
| N3-N4-O5 | 108.0 |
| N4-O5-C6 | 105.9 |
| O5-C6-C7 | 117.7 |
| O5-C6-C2 | 109.2 |
| C7-C6-C2 | 132.9 |
| C6-C7-N8 | 111.9 |
| C6-C7-N15 | 108.2 |
| N8-C7-N15 | 109.2 |
| C7-N8-C9 | 118.5 |
| N8-C9-N10 | 121.6 |

**Cc1nnoc1N(CC(F)(F)F)B(O)O**

| bond | length (Å) |
| --- | --- |
| C1-C2 | 1.491 |
| C2:N3 | 1.374 |
| N3:N4 | 1.246 |
| N4:O5 | 1.461 |
| O5:C6 | 1.334 |
| C6-N7 | 1.377 |
| N7-C8 | 1.452 |
| C8-C9 | 1.515 |
| C9-F10 | 1.337 |
| C9-F11 | 1.338 |
| C9-F12 | 1.331 |
| N7-B13 | 1.458 |
| B13-O14 | 1.353 |
| B13-O15 | 1.363 |
| C6:C2 | 1.372 |

| angle | value (degrees) |
| --- | --- |
| C1-C2-N3 | 120.1 |
| C1-C2-C6 | 134.3 |
| N3-C2-C6 | 105.5 |
| C2-N3-N4 | 113.0 |
| N3-N4-O5 | 106.5 |
| N4-O5-C6 | 106.1 |
| O5-C6-N7 | 116.8 |
| O5-C6-C2 | 108.9 |
| N7-C6-C2 | 134.3 |
| C6-N7-C8 | 117.5 |
| C6-N7-B13 | 123.8 |
| C8-N7-B13 | 118.6 |
| N7-C8-C9 | 112.1 |
| C8-C9-F10 | 109.8 |

**Cc1nnsc1/C(=N/O)OC(F)(F)F**

| bond | length (Å) |
| --- | --- |
| C1-C2 | 1.490 |
| C2:N3 | 1.365 |
| N3:N4 | 1.290 |
| N4:S5 | 1.669 |
| S5:C6 | 1.696 |
| C6-C7 | 1.453 |
| C7=N8 | 1.277 |
| N8-O9 | 1.379 |
| C7-O10 | 1.385 |
| O10-C11 | 1.361 |
| C11-F12 | 1.325 |
| C11-F13 | 1.332 |
| C11-F14 | 1.314 |
| C6:C2 | 1.381 |

| angle | value (degrees) |
| --- | --- |
| C1-C2-N3 | 119.3 |
| C1-C2-C6 | 128.0 |
| N3-C2-C6 | 112.7 |
| C2-N3-N4 | 114.6 |
| N3-N4-S5 | 111.8 |
| N4-S5-C6 | 92.8 |
| S5-C6-C7 | 123.3 |
| S5-C6-C2 | 108.0 |
| C7-C6-C2 | 128.7 |
| C6-C7-N8 | 120.4 |
| C6-C7-O10 | 117.1 |
| N8-C7-O10 | 122.1 |
| C7-N8-O9 | 112.6 |
| C7-O10-C11 | 116.9 |

**Cc1nnsc1/C(=N\O)OC(F)(F)F**

| bond | length (Å) |
| --- | --- |
| C1-C2 | 1.494 |
| C2:N3 | 1.365 |
| N3:N4 | 1.293 |
| N4:S5 | 1.654 |
| S5:C6 | 1.704 |
| C6-C7 | 1.453 |
| C7=N8 | 1.275 |
| N8-O9 | 1.391 |
| C7-O10 | 1.373 |
| O10-C11 | 1.366 |
| C11-F12 | 1.321 |
| C11-F13 | 1.322 |
| C11-F14 | 1.322 |
| C6:C2 | 1.387 |

| angle | value (degrees) |
| --- | --- |
| C1-C2-N3 | 117.4 |
| C1-C2-C6 | 129.7 |
| N3-C2-C6 | 112.9 |
| C2-N3-N4 | 114.2 |
| N3-N4-S5 | 112.4 |
| N4-S5-C6 | 93.0 |
| S5-C6-C7 | 124.7 |
| S5-C6-C2 | 107.5 |
| C7-C6-C2 | 127.9 |
| C6-C7-N8 | 129.3 |
| C6-C7-O10 | 112.2 |
| N8-C7-O10 | 118.4 |
| C7-N8-O9 | 111.0 |
| C7-O10-C11 | 120.5 |